Reaction enthalpies from bond strengths (computed, gas phase, 298.15 K, bond dissociation enthalpies in kJ/mol, from a machine-learned potential, ±2 kJ/mol)

C=COC(C=C)C(=O)OC + methane (C) → C=COC(C)C=C + methyl formate (COC=O); broken C-C in C=COC(C=C)C(=O)OC 308.2, C-H in methane (C) 438.0; formed C-C in C=COC(C)C=C 310.1, C-H in methyl formate (COC=O) 415.9; ΔH 746.2 - 726.0 = 20.2 kJ/mol

CC(C)(C)COc1cccc(C2CC2)c1 + chlorine (ClCl) → hydrogen chloride (Cl) + CC(C)(C)COc1ccc(Cl)c(C2CC2)c1; broken H-C in CC(C)(C)COc1cccc(C2CC2)c1 473.0, Cl-Cl in chlorine (ClCl) 242.0; formed H-Cl in hydrogen chloride (Cl) 431.1, C-Cl in CC(C)(C)COc1ccc(Cl)c(C2CC2)c1 404.2; ΔH 715.0 - 835.3 = -120.3 kJ/mol